Heats of reaction (computed, gas phase, 298.15 K, from a machine-learned potential, ±0.7 kcal/mol)

reaction: ΔH (kcal/mol), ΔG (kcal/mol)
- C=C(C=CF)C(C)=O + [H][H] (hydrogen) = CC(=O)C(C)C=CF: -25.7, -17.9
- C=C(C=CF)C(C)=O + Cl (hydrogen chloride) = C=C(C(C)=O)C(Cl)CF: -11.7, -1.0
- C=C(C=CF)C(C)=O + O (water) = CC(=O)C(C=CF)CO: -7.1, 3.9
- C=C(C=CF)C(C)=O + C=C (ethylene) = CC(=O)C1=CC(F)CCC1: -45.3, -31.6
- NCCC(=O)C(=O)CB(O)O + O (water) = NCCC(=O)C(O)(O)CB(O)O: -2.5, 7.9
- NCCC(=O)C(=O)CB(O)O + [H][H] (hydrogen) = NCCC(=O)C(O)CB(O)O: -10.0, -1.8
- NCCC(=O)C(=O)CB(O)O + O (water) = NCCC(O)(O)C(=O)CB(O)O: -3.0, 7.9
- NCCC(=O)C(=O)CB(O)O + C (methane) = CCB(O)O + NCCC(=O)C=O: 19.0, 14.9
- COc1cc2cccc(OC)c2[nH]1 + ClCl (chlorine) = COc1cc2cccc(OCCl)c2[nH]1 + Cl (hydrogen chloride): -29.9, -29.2
- COc1cc2cccc(OC)c2[nH]1 + O[N+](=O)[O-] (nitric acid) = COc1cc2c([N+](=O)[O-])ccc(OC)c2[nH]1 + O (water): -33.8, -32.2
- COc1cc2cccc(OC)c2[nH]1 + ClCl (chlorine) = COc1cc2cc(Cl)cc(OC)c2[nH]1 + Cl (hydrogen chloride): -29.8, -29.3
- COc1cc2cccc(OC)c2[nH]1 + ClCl (chlorine) = COc1cccc2cc(OCCl)[nH]c12 + Cl (hydrogen chloride): -29.1, -28.3
- CS(=O)(=O)C1CCC(Br)CC1 + ClCl (chlorine) = CS(=O)(=O)C1CCC(Cl)(Br)CC1 + Cl (hydrogen chloride): -28.0, -27.2
- CS(=O)(=O)C1CCC(Br)CC1 + ClCl (chlorine) = CS(=O)(=O)C1CCC(Br)CC1Cl + Cl (hydrogen chloride): -28.4, -27.7
- CS(=O)(=O)C1CCC(Br)CC1 + N (ammonia) = CS(=O)(=O)C1CCC(N)CC1 + Br (hydrogen bromide): 5.0, 5.2
- CS(=O)(=O)C1CCC(Br)CC1 + Cl (hydrogen chloride) = CS(=O)(=O)C1CCC(Cl)CC1 + Br (hydrogen bromide): 1.9, 1.7